# Acidities (computed, gas phase, 298.15 K, ±0.02 eV)

## CC(=O)OCCB(O)O

ion formed: atom, deprotonation enthalpy (eV)
CC(=O)OCCB([O-])O: O, 15.407
[CH2-]C(=O)OCCB(O)O: C, 15.485

## O=C(O)c1cc(C2CC2)ccn1

O=C([O-])c1cc(C2CC2)ccn1: O, 15.000

## CSCOC(=O)O

CSCOC(=O)[O-]: O, 14.460

## O=C(CN[N+](=O)[O-])C[N+](=O)[O-]

O=C([CH-][N+](=O)[O-])CN[N+](=O)[O-]: C, 13.617
O=C(C[N-][N+](=O)[O-])C[N+](=O)[O-]: N, 13.903
O=C([CH-]N[N+](=O)[O-])C[N+](=O)[O-]: C, 14.218

## C#CCCN=C=O

[C-]#CCCN=C=O: C, 16.192

## CC1CCC(=O)C(C=O)C1

CC1CCC(=O)[C-](C=O)C1: C, 14.624
CC1C[CH-]C(=O)C(C=O)C1: C, 15.451